Conformers, calculated (isolated molecules, atoms numbered as in the SMILES, hydrogens last, ±0.1 kcal/mol)

**CC(C)(C)[C@H]1[C@@H](C=O)[C@H](CO)C[C@H]1Oc1nn[nH]n1**

conformer	shape	ΔE (kcal/mol)
1	C1-C2-C5-C6 -68°; C5-C6-C7-O8 -121°; C6-C9-C10-O11 -60°; C9-C10-O11-H35 175°; C12-C13-O14-C15 -79°	0.00
2	C1-C2-C5-C6 56°; C5-C6-C7-O8 -123°; C6-C9-C10-O11 -60°; C9-C10-O11-H35 176°; C12-C13-O14-C15 -80°	0.29
3	C1-C2-C5-C6 -68°; C5-C6-C7-O8 -110°; C6-C9-C10-O11 65°; C9-C10-O11-H35 -176°; C12-C13-O14-C15 -80°	1.90

**C(=C/[C@H]1CCCc2nonc2N1)/[C@H]1CCc2cnccc2C1**

conformer	shape	ΔE (kcal/mol)
1	C1-C2-C3-C4 132°; C2-C1-C13-C14 76°	0.00
2	C1-C2-C3-C4 125°; C2-C1-C13-C14 83°	0.01
3	C1-C2-C3-C4 130°; C2-C1-C13-C14 110°	0.27
4	C1-C2-C3-C4 120°; C2-C1-C13-C14 120°	2.35

**C(=C\[C@H]1CCCc2nonc2N1)/[C@H]1CCc2cnccc2C1**

conformer	shape	ΔE (kcal/mol)
1	C1-C2-C3-C4 -136°; C2-C1-C13-C14 122°	0.00
2	C1-C2-C3-C4 120°; C2-C1-C13-C14 -123°	0.47
3	C1-C2-C3-C4 119°; C2-C1-C13-C14 -6°	0.56
4	C1-C2-C3-C4 -133°; C2-C1-C13-C14 -1°	0.86
5	C1-C2-C3-C4 -105°; C2-C1-C13-C14 -4°	1.15

**C(=C\[C@H]1CCCc2nonc2N1)/[C@@H]1CCc2cnccc2C1**

conformer	shape	ΔE (kcal/mol)
1	C1-C2-C3-C4 123°; C2-C1-C13-C14 -120°	0.00
2	C1-C2-C3-C4 122°; C2-C1-C13-C14 124°	0.38
3	C1-C2-C3-C4 126°; C2-C1-C13-C14 7°	0.52
4	C1-C2-C3-C4 -105°; C2-C1-C13-C14 125°	0.98